**Computed geometry and vibrations of N[C@@H]1CC[C@@](/C=N/O)(C(=O)n2cccc2)CO1, C11H15N3O3 (gas phase, Å, at the energy minimum)**

Vibrational wavenumbers, cm⁻¹: 40, 53, 71, 88, 104, 131, 152, 165, 208, 244, 258, 273, 320, 339, 356, 364, 410, 413, 455, 503, 512, 547, 570, 604, 613, 630, 706, 731, 758, 777, 821, 851, 869, 877, 878, 885, 905, 940, 968, 977, 998, 1016, 1025, 1057, 1072, 1093, 1099, 1110, 1121, 1162, 1194, 1198, 1246, 1261, 1283, 1286, 1294, 1338, 1346, 1353, 1363, 1375, 1385, 1409, 1437, 1447, 1455, 1486, 1494, 1509, 1514, 1589, 1672, 1692, 1764, 2994, 3000, 3036, 3062, 3106, 3118, 3121, 3125, 3251, 3264, 3297, 3301, 3512, 3600, 3839
Zero-point energy: 689 kJ/mol
Entropy at 298.15 K (vibrations below 60 cm^-1 counted as 60): 523.2 J/(mol K)
Rotational constants (GHz): 0.791, 0.313, 0.286

32
N[C@@H]1CC[C@@](/C=N/O)(C(=O)n2cccc2)CO1
N -1.01 -0.68 4.15
C -1.02 -0.03 2.88
C -1.96 -0.72 1.92
C -1.91 -0.07 0.54
C -0.47 0.01 0.02
C 0.06 -1.39 -0.22
N -0.28 -1.99 -1.29
O 0.27 -3.28 -1.33
C -0.45 0.86 -1.25
O -1.43 1.46 -1.63
N 0.76 1.01 -1.94
C 0.88 1.87 -3.02
C 2.17 1.82 -3.46
C 2.87 0.89 -2.64
C 2.00 0.40 -1.72
C 0.37 0.70 1.11
O 0.31 -0.01 2.32
H -0.35 -0.23 4.77
H -0.72 -1.64 4.04
H -1.32 1.02 3.02
H -1.68 -1.77 1.86
H -2.98 -0.67 2.32
H -2.52 -0.61 -0.18
H -2.31 0.95 0.60
H 0.69 -1.86 0.53
H -0.03 -3.61 -2.18
H 0.03 2.43 -3.35
H 2.57 2.38 -4.29
H 3.91 0.60 -2.72
H 2.14 -0.33 -0.95
H 1.43 0.76 0.84
H -0.00 1.72 1.24